Calculated bond strengths (isolated molecules, 298.15 K, some bonds left out, ±0.5 kcal/mol)

CC(=O)c1cnc[nH]1:

| bond | radicals formed | bond dissociation enthalpy (kcal/mol) |
| --- | --- | --- |
| C-C | methyl radical, [CH3] + O=[C]c1cnc[nH]1 | 87.8 |
| C-C | acetyl radical, C[C]=O + [c]1cnc[nH]1 | 110.0 |
| C-H | [CH2]C(=O)c1cnc[nH]1 + hydrogen atom, [H] | 96.4 |
| C-H | CC(=O)c1[c]nc[nH]1 + hydrogen atom, [H] | 116.9 |
| C-H | CC(=O)c1cn[c][nH]1 + hydrogen atom, [H] | 117.3 |
| N-H | CC(=O)C1=CN=C[N]1 + hydrogen atom, [H] | 99.6 |

O=C(CCO)N=CBr:

| bond | radicals formed | bond dissociation enthalpy (kcal/mol) |
| --- | --- | --- |
| C-C | O=[C]N=CBr + [CH2]CO | 76.9 |
| C-C | [CH2]C(=O)N=CBr + [CH2]O | 84.5 |
| C-O | [CH2]CC(=O)N=CBr + hydroxyl radical, [OH] | 96.1 |
| C-N | O=[C]CCO + [N]=CBr | 78.8 |
| C-Br | [CH]=NC(=O)CCO + bromine atom, [Br] | 71.9 |
| C-H | O=C([CH]CO)N=CBr + hydrogen atom, [H] | 95.3 |
| C-H | O=C(C[CH]O)N=CBr + hydrogen atom, [H] | 97.7 |
| O-H | [O]CCC(=O)N=CBr + hydrogen atom, [H] | 107.6 |
| C-H | O=C(CCO)N=[C]Br + hydrogen atom, [H] | 98.8 |

O=NOCC(O)CCO:

| bond | radicals formed | bond dissociation enthalpy (kcal/mol) |
| --- | --- | --- |
| N-O | [N]=O + [O]CC(O)CCO | 40.8 |
| C-O | [O]N=O + [CH2]C(O)CCO | 61.4 |
| C-C | [CH2]ON=O + O[CH]CCO | 84.0 |
| C-O | O=NOC[CH]CCO + hydroxyl radical, [OH] | 97.9 |
| C-C | O=NOC[CH]O + [CH2]CO | 88.8 |
| C-C | [CH2]C(O)CON=O + [CH2]O | 88.9 |
| C-O | [CH2]CC(O)CON=O + hydroxyl radical, [OH] | 95.9 |
| C-H | O=NO[CH]C(O)CCO + hydrogen atom, [H] | 98.3 |
| C-H | O=NOC[C](O)CCO + hydrogen atom, [H] | 92.6 |
| O-H | [O]C(CCO)CON=O + hydrogen atom, [H] | 109.7 |
| C-H | O=NOCC(O)[CH]CO + hydrogen atom, [H] | 101.7 |
| C-H | O=NOCC(O)C[CH]O + hydrogen atom, [H] | 93.7 |
| O-H | [O]CCC(O)CON=O + hydrogen atom, [H] | 106.5 |

NCc1c[nH]cn1:

| bond | radicals formed | bond dissociation enthalpy (kcal/mol) |
| --- | --- | --- |
| C-N | amino radical, [NH2] + [CH2]c1c[nH]cn1 | 75.1 |
| C-C | [CH2]N + [c]1c[nH]cn1 | 101.9 |
| N-H | [NH]Cc1c[nH]cn1 + hydrogen atom, [H] | 99.9 |
| C-H | N[CH]c1c[nH]cn1 + hydrogen atom, [H] | 82.0 |
| C-H | NCc1[c][nH]cn1 + hydrogen atom, [H] | 120.4 |
| N-H | NCC1=C[N]C=N1 + hydrogen atom, [H] | 94.1 |
| C-H | NCc1c[nH][c]n1 + hydrogen atom, [H] | 116.5 |

OCCc1ccncc1:

| bond | radicals formed | bond dissociation enthalpy (kcal/mol) |
| --- | --- | --- |
| C-O | hydroxyl radical, [OH] + [CH2]Cc1ccncc1 | 95.4 |
| C-C | [CH2]O + [CH2]c1ccncc1 | 76.2 |
| C-C | [CH2]CO + [c]1ccncc1 | 103.6 |
| O-H | [O]CCc1ccncc1 + hydrogen atom, [H] | 105.8 |
| C-H | O[CH]Cc1ccncc1 + hydrogen atom, [H] | 95.8 |
| C-H | OC[CH]c1ccncc1 + hydrogen atom, [H] | 90.7 |
| C-H | OCCc1[c]cncc1 + hydrogen atom, [H] | 113.1 |
| C-H | OCCc1c[c]ncc1 + hydrogen atom, [H] | 107.3 |

CCP:

| bond | radicals formed | bond dissociation enthalpy (kcal/mol) |
| --- | --- | --- |
| C-C | methyl radical, [CH3] + [CH2]P | 85.4 |
| C-P | ethyl radical, [CH2]C + [PH2] | 70.1 |
| C-H | [CH2]CP + hydrogen atom, [H] | 99.5 |
| C-H | C[CH]P + hydrogen atom, [H] | 96.1 |
| P-H | CC[PH] + hydrogen atom, [H] | 81.7 |

C#CCC(C)CBr:

| bond | radicals formed | bond dissociation enthalpy (kcal/mol) |
| --- | --- | --- |
| C-C | [C]#C + [CH2]C(C)CBr | 126.0 |
| C-C | C#C[CH2] + C[CH]CBr | 74.8 |
| C-C | C#CC[CH]CBr + methyl radical, [CH3] | 87.3 |
| C-C | C#CC[CH]C + [CH2]Br | 90.2 |
| C-Br | C#CCC([CH2])C + bromine atom, [Br] | 72.0 |
| C-H | [C]#CCC(C)CBr + hydrogen atom, [H] | 133.2 |
| C-H | C#C[CH]C(C)CBr + hydrogen atom, [H] | 90.0 |
| C-H | C#CC[C](C)CBr + hydrogen atom, [H] | 94.1 |
| C-H | C#CCC([CH2])CBr + hydrogen atom, [H] | 101.9 |
| C-H | C#CCC(C)[CH]Br + hydrogen atom, [H] | 99.5 |

C=NOC(=O)CN(C)C:

| bond | radicals formed | bond dissociation enthalpy (kcal/mol) |
| --- | --- | --- |
| C-O | C=N[O] + CN(C)C[C]=O | 69.6 |
| C-C | C=NO[C]=O + [CH2]N(C)C | 81.5 |
| C-N | [CH2]C(=O)ON=C + C[N]C | 74.4 |
| C-N | C=NOC(=O)C[N]C + methyl radical, [CH3] | 80.2 |
| C-H | [CH]=NOC(=O)CN(C)C + hydrogen atom, [H] | 104.5 |
| C-H | C=NOC(=O)[CH]N(C)C + hydrogen atom, [H] | 80.6 |
| C-H | [CH2]N(C)CC(=O)ON=C + hydrogen atom, [H] | 92.9 |